Isomers (computed, gas phase, 298.15 K, ±0.01 eV)

C14H15NO3:

isomer,enthalpy above the lowest of these (eV)
CC(=O)C/C=C/[C@@H]1C[C@H]1c1ccc([N+](=O)[O-])cc1,0.061
CC(=O)C/C=C\[C@@H]1C[C@@H]1c1ccc([N+](=O)[O-])cc1,0.042
CC(=O)C/C=C\[C@@H]1C[C@H]1c1ccc([N+](=O)[O-])cc1,0.030
CC(=O)C/C=C/[C@@H]1C[C@@H]1c1ccc([N+](=O)[O-])cc1,0.000

C18H33NO3SSi:

isomer,enthalpy above the lowest of these (eV)
COC(=O)[C@@H]1CC[C@@H]([Si](C)(C)C)C[C@@H]1C(=O)N[C@]1(C)CCCCS1,0.224
COC(=O)[C@@H]1CC[C@H]([Si](C)(C)C)C[C@@H]1C(=O)N[C@@]1(C)CCCCS1,0.145
COC(=O)[C@@H]1CC[C@@H]([Si](C)(C)C)C[C@H]1C(=O)N[C@@]1(C)CCCCS1,0.127
COC(=O)[C@@H]1CC[C@@H]([Si](C)(C)C)C[C@H]1C(=O)N[C@]1(C)CCCCS1,0.000

C5H9FO2:

isomer,enthalpy above the lowest of these (eV)
C=C[C@@H](O)[C@@H](O)CF,0.009
C=C[C@@H](O)[C@H](O)CF,0.000

C7H16N2:

isomer,enthalpy above the lowest of these (eV)
CC(C)[C@@H]1CN[C@@H]1CN,0.112
CC(C)[C@@H]1CN[C@H]1CN,0.000

C18H20N4O:

isomer,enthalpy above the lowest of these (eV)
O=C(Nc1ccnc(/N=C\c2ccccc2)c1)N1CCCCC1,0.282
O=C(Nc1ccnc(/N=C/c2ccccc2)c1)N1CCCCC1,0.000

C7H14S:

isomer,enthalpy above the lowest of these (eV)
C[C@H]1CC[C@@H](S)CC1,0.078
C[C@H]1CC[C@H](S)CC1,0.000